**Effects of one substituent, computed (isolated molecules, 298.15 K, machine-learned potential, ±2 kJ/mol)**

Bond dissociation enthalpy:

substituent: molecule | product | bond dissociation enthalpy (kJ/mol)
- 4-(trifluoromethyl)phenyl: OC(O)(CC1CC1)c1ccc(C(F)(F)F)cc1 | [OH] + O[C](CC1CC1)c1ccc(C(F)(F)F)cc1 | 369
- fluoromethyl: OC(O)(CF)CC1CC1 | [OH] + O[C](CF)CC1CC1 | 417
- H: OC(O)CC1CC1 | [OH] + O[CH]CC1CC1 | 418
- methyl: CC(O)(O)CC1CC1 | C[C](O)CC1CC1 + [OH] | 419
- acetoxy: CC(=O)OC(O)(O)CC1CC1 | CC(=O)O[C](O)CC1CC1 + [OH] | 433

Deprotonation enthalpy:

substituent: molecule | product | deprotonation enthalpy (kJ/mol)
- bromo: O=C(NCBr)NC[N+](=O)[O-] | O=C(N[CH-][N+](=O)[O-])NCBr | 1409
- mercapto: O=C(NCS)NC[N+](=O)[O-] | O=C(N[CH-][N+](=O)[O-])NCS | 1421
- amino: NCNC(=O)NC[N+](=O)[O-] | NCNC(=O)N[CH-][N+](=O)[O-] | 1429
- methoxycarbonyl: COC(=O)CNC(=O)NC[N+](=O)[O-] | COC(=O)CNC(=O)N[CH-][N+](=O)[O-] | 1432
- dimethylamino: CN(C)CNC(=O)NC[N+](=O)[O-] | CN(C)CNC(=O)N[CH-][N+](=O)[O-] | 1440

Proton affinity:

substituent: molecule | product | proton affinity (kJ/mol)
- cyano: N#CCNS(=O)(=O)c1cccc(C#N)c1 | N#CCNS(=O)(=[OH+])c1cccc(C#N)c1 | 768
- mercapto: N#Cc1cccc(S(=O)(=O)NCS)c1 | N#Cc1cccc(S(=O)(=[OH+])NCS)c1 | 789
- isopropyl: CC(C)CNS(=O)(=O)c1cccc(C#N)c1 | CC(C)CNS(=O)(=[OH+])c1cccc(C#N)c1 | 810
- methoxy: COCNS(=O)(=O)c1cccc(C#N)c1 | COCNS(=O)(=[OH+])c1cccc(C#N)c1 | 814
- acetyl: CC(=O)CNS(=O)(=O)c1cccc(C#N)c1 | CC(=O)CNS(=O)(=[OH+])c1cccc(C#N)c1 | 833